Calculated proton affinities (gas phase, 298.15 K, machine-learned potential, ±2 kJ/mol)

CC(=O)NC1COC(C(N)=O)C1:

ion formed: atom, proton affinity (kJ/mol)
- CC(=[OH+])NC1COC(C(N)=O)C1: O, 936
- CC(=O)NC1COC(C(N)=[OH+])C1: O, 936

O=CCCC(=O)C1CO1:

- O=CCCC(=[OH+])C1CO1: O, 857
- O=CCCC(=O)C1C[OH+]1: O, 831

OCc1nccc(Br)n1:

- OCc1nc(Br)cc[nH+]1: N, 911
- OCc1nccc(Br)[nH+]1: N, 901

O=[N+]([O-])c1nccc2c(C#COC3CCSC3B(O)O)nncc12:

- O=[N+]([O-])c1nccc2c(C#COC3CCSC3B(O)O)[nH+]ncc12: N, 938
- O=[N+]([O-])c1nccc2c(C#COC3CCSC3B(O)O)n[nH+]cc12: N, 926
- O=[N+]([O-])c1[nH+]ccc2c(C#COC3CCSC3B(O)O)nncc12: N, 860
- O=[N+]([O-])c1nccc2c(C#COC3CC[SH+]C3B(O)O)nncc12: S, 858

CS(=O)COC=C[N+](=O)[O-]:

- CS(=[OH+])COC=C[N+](=O)[O-]: O, 886

CP(C)CC(=O)C(=O)CC1CC1:

- C[PH+](C)CC(=O)C(=O)CC1CC1: P, 943
- CP(C)CC(=[OH+])C(=O)CC1CC1: O, 837